**Conformers of C[S@](=O)C[C@](N)(O)CCl, computed (isolated molecules, atoms numbered as in the SMILES, hydrogens last, machine-learned potential, ±0.4 kJ/mol)**

conformer: shape | relative energy (kJ/mol)
- 1: C1-S2-C4-C5 165°; S2-C4-C5-N6 58°; C4-C5-N6-H15 179°; C4-C5-O7-H17 46°; C4-C5-C8-Cl9 -60°; hydrogen bond O7-H···O3 1.91 Å | 0.00
- 2: C1-S2-C4-C5 154°; S2-C4-C5-N6 53°; C4-C5-N6-H15 169°; C4-C5-O7-H17 55°; C4-C5-C8-Cl9 -179°; hydrogen bond O7-H···O3 1.93 Å | 0.93
- 3: C1-S2-C4-C5 96°; S2-C4-C5-N6 175°; C4-C5-N6-H15 177°; C4-C5-O7-H17 -54°; C4-C5-C8-Cl9 -57°; hydrogen bond O7-H···O3 1.82 Å | 1.84
- 4: C1-S2-C4-C5 169°; S2-C4-C5-N6 -73°; C4-C5-N6-H15 46°; C4-C5-O7-H17 83°; C4-C5-C8-Cl9 56°; hydrogen bond N6-H···O3 2.07 Å | 3.11
- 5: C1-S2-C4-C5 161°; S2-C4-C5-N6 51°; C4-C5-N6-H15 -71°; C4-C5-O7-H17 49°; C4-C5-C8-Cl9 -65°; hydrogen bond O7-H···O3 1.89 Å | 4.38

19
C[S@](=O)C[C@](N)(O)CCl conformer 1, 0.00 kJ/mol
C -2.518 1.530 -0.294
S -1.647 0.008 -0.651
O -2.123 -1.009 0.336
C -0.033 0.552 -0.059
C 0.905 -0.644 0.126
N 1.032 -1.359 -1.120
O 0.478 -1.436 1.221
C 2.280 -0.170 0.588
Cl 3.077 0.935 -0.552
H -2.089 2.333 -0.890
H -3.558 1.373 -0.570
H -2.436 1.739 0.771
H -0.176 1.048 0.902
H 0.369 1.245 -0.798
H 1.672 -2.133 -0.996
H 0.144 -1.759 -1.398
H -0.481 -1.562 1.131
H 2.181 0.346 1.536
H 2.923 -1.036 0.718

19
C[S@](=O)C[C@](N)(O)CCl conformer 2, 0.93 kJ/mol
C 0.978 0.539 -2.758
S 0.004 1.149 -1.384
O 0.905 2.032 -0.580
C -0.091 -0.420 -0.485
C -0.298 -0.160 1.018
N -1.429 0.720 1.204
O 0.912 0.295 1.583
C -0.598 -1.509 1.655
Cl -0.887 -1.374 3.405
H 1.925 0.166 -2.373
H 0.422 -0.245 -3.269
H 1.145 1.377 -3.429
H 0.841 -0.967 -0.627
H -0.931 -0.968 -0.911
H -1.665 0.738 2.189
H -1.170 1.667 0.953
H 1.180 1.072 1.068
H 0.252 -2.171 1.523
H -1.494 -1.939 1.218

19
C[S@](=O)C[C@](N)(O)CCl conformer 3, 1.84 kJ/mol
C -0.499 -2.472 -0.289
S 1.030 -1.680 0.206
O 0.882 -1.361 1.662
C 0.867 -0.115 -0.718
C 0.286 1.068 0.070
N 0.368 2.211 -0.793
O 1.041 1.296 1.246
C -1.159 0.870 0.520
Cl -2.296 0.543 -0.815
H -1.358 -1.851 -0.052
H -0.454 -2.670 -1.359
H -0.536 -3.409 0.261
H 0.285 -0.306 -1.617
H 1.884 0.155 -1.004
H -0.053 3.010 -0.335
H 1.343 2.440 -0.944
H 1.078 0.450 1.728
H -1.216 0.042 1.220
H -1.493 1.778 1.014

19
C[S@](=O)C[C@](N)(O)CCl conformer 4, 3.11 kJ/mol
C 1.654 1.058 2.147
S 0.348 -0.022 1.565
O 0.934 -1.390 1.469
C 0.298 0.643 -0.116
C -0.550 -0.207 -1.066
N 0.169 -1.425 -1.362
O -0.740 0.505 -2.270
C -1.940 -0.500 -0.513
Cl -2.853 0.970 -0.084
H 1.846 0.791 3.183
H 2.541 0.888 1.541
H 1.321 2.093 2.082
H 1.320 0.678 -0.497
H -0.124 1.644 -0.056
H 0.542 -1.838 -0.511
H -0.433 -2.094 -1.827
H 0.051 0.339 -2.792
H -2.513 -1.023 -1.275
H -1.870 -1.110 0.384